Computed enthalpies of isomers (gas phase, 298.15 K, ±0.7 kcal/mol)

**C7H9N2O6P**

isomer	ΔH relative to the lowest isomer listed (kcal/mol)
COP(=O)(OC)Oc1ncccc1[N+](=O)[O-]	0.0
CP(C)OC(=O)c1nc(C(=O)O)oc1NO	13.4

**C12H11NS2**

isomer	ΔH relative to the lowest isomer listed (kcal/mol)
Nc1ccc(C(=S)Cc2cccs2)cc1	0.0
C=C[C@@H](S)S/C=C/c1ccc(C#N)cc1	23.9
C=C[C@@H](S/C=C\S)c1ccc(C#N)cc1	24.4
CC#CCSSCc1ccc(C#N)cc1	29.0